A molecule relaxed and distorted, calculated positions (bohr). Atoms in the order of the SMILES, hydrogens last

# C#CC/C=C\O[C@H](C=C)Oc1ccccc1

Relaxed:
atom x y z
C1 2.858 -8.147 -7.153
C2 2.215 -7.146 -5.211
C3 1.475 -5.906 -2.850
C4 3.161 -3.708 -2.229
C5 2.324 -1.396 -1.715
O6 -0.209 -0.858 -1.670
C7 -0.802 1.755 -1.591
C8 0.230 3.102 -3.859
C9 1.477 5.282 -3.789
O10 0.118 2.918 0.593
C11 -1.128 2.460 2.824
C12 -2.858 0.514 3.176
C13 -4.021 0.251 5.527
C14 -3.454 1.880 7.501
C15 -1.696 3.801 7.126
C16 -0.534 4.098 4.797
H17 3.413 -9.030 -8.865
H18 -0.474 -5.264 -2.993
H19 1.544 -7.299 -1.329
H20 5.178 -4.015 -2.195
H21 3.574 0.156 -1.259
H22 -2.865 1.789 -1.594
H23 -0.135 2.146 -5.632
H24 2.153 6.145 -5.510
H25 1.845 6.231 -2.020
H26 -3.258 -0.814 1.684
H27 -5.364 -1.261 5.801
H28 -4.360 1.653 9.316
H29 -1.231 5.080 8.650
H30 0.823 5.586 4.465

0.0138 hartree higher:
atom x y z
C1 2.806 -8.160 -7.158
C2 2.158 -7.184 -5.186
C3 1.509 -5.906 -2.851
C4 3.120 -3.693 -2.204
C5 2.331 -1.413 -1.744
O6 -0.226 -0.808 -1.654
C7 -0.813 1.740 -1.565
C8 0.196 3.063 -3.831
C9 1.506 5.271 -3.761
O10 0.040 2.871 0.616
C11 -1.183 2.447 2.893
C12 -2.921 0.538 3.189
C13 -4.013 0.310 5.550
C14 -3.404 1.879 7.505
C15 -1.645 3.811 7.150
C16 -0.526 4.066 4.801
H17 3.390 -8.991 -8.840
H18 -0.464 -5.264 -2.932
H19 1.542 -7.292 -1.364
H20 5.138 -4.048 -2.228
H21 3.553 0.230 -1.262
H22 -2.955 1.749 -1.596
H23 -0.154 2.109 -5.548
H24 2.115 6.130 -5.558
H25 1.794 6.238 -2.040
H26 -3.213 -0.834 1.653
H27 -5.328 -1.295 5.808
H28 -4.417 1.682 9.353
H29 -1.239 5.066 8.648
H30 0.828 5.569 4.443